Computed bond lengths and angles (gas phase, atoms numbered as in the SMILES, hydrogens last)

CO[C@@]12CCO[C@@H](Cl)[C@H]1C[C@@H](C(=O)O)C2:

bond     length (Å)
C1-O2    1.413
O2-C3    1.425
C3-C4    1.518
C4-C5    1.522
C5-O6    1.430
O6-C7    1.388
C7-Cl8   1.812
C7-C9    1.518
C9-C10   1.522
C10-C11  1.560
C11-C12  1.507
C12=O13  1.204
C12-O14  1.349
C11-C15  1.542
C9-C3    1.529
C15-C3   1.527

angle      value (degrees)
C1-O2-C3   116.3
O2-C3-C4   111.8
O2-C3-C9   105.7
O2-C3-C15  109.5
C4-C3-C9   108.9
C4-C3-C15  119.2
C9-C3-C15  100.4
C3-C4-C5   107.9
C4-C5-O6   111.7
C5-O6-C7   115.3
O6-C7-Cl8  111.4
O6-C7-C9   110.9
Cl8-C7-C9  113.4
C7-C9-C10  121.2

CO[C@@]12CCO[C@@H](Cl)[C@H]1C[C@H](C(=O)O)C2:

bond     length (Å)
C1-O2    1.410
O2-C3    1.426
C3-C4    1.519
C4-C5    1.523
C5-O6    1.428
O6-C7    1.388
C7-Cl8   1.813
C7-C9    1.516
C9-C10   1.520
C10-C11  1.546
C11-C12  1.502
C12=O13  1.204
C12-O14  1.351
C11-C15  1.563
C9-C3    1.528
C15-C3   1.527

angle      value (degrees)
C1-O2-C3   115.8
O2-C3-C4   111.9
O2-C3-C9   106.6
O2-C3-C15  109.0
C4-C3-C9   108.7
C4-C3-C15  118.8
C9-C3-C15  100.6
C3-C4-C5   107.9
C4-C5-O6   111.7
C5-O6-C7   115.2
O6-C7-Cl8  111.3
O6-C7-C9   111.0
Cl8-C7-C9  113.3
C7-C9-C10  121.5

NCn1nnc2cc(NC(=O)c3nncs3)ncc21:

bond     length (Å)
N1-C2    1.433
C2-N3    1.461
N3:N4    1.348
N4:N5    1.296
N5:C6    1.376
C6:C7    1.397
C7:C8    1.385
C8-N9    1.400
N9-C10   1.353
C10=O11  1.218
C10-C12  1.491
C12:N13  1.302
N13:N14  1.364
N14:C15  1.304
C15:S16  1.713
C8:N17   1.354
N17:C18  1.319
C18:C19  1.397
C19:N3   1.361
C19:C6   1.394
S16:C12  1.713

angle      value (degrees)
N1-C2-N3   115.7
C2-N3-N4   120.1
C2-N3-C19  129.9
N4-N3-C19  109.5
N3-N4-N5   110.1
N4-N5-C6   107.7
N5-C6-C7   131.1
N5-C6-C19  108.4
C7-C6-C19  120.5
C6-C7-C8   114.6
C7-C8-N9   123.5
C7-C8-N17  125.3
N9-C8-N17  111.3
C8-N9-C10  127.8